Vibrations, computed (isolated molecules, harmonic):

**NC(=O)[C@@H]1CC[C@@H](CO)CC1, C8H15NO2**

Harmonic vibrations (cm^-1): 23, 61, 114, 119, 148, 192, 228, 232, 266, 284, 333, 416, 444, 459, 500, 555, 590, 646, 762, 795, 804, 855, 914, 928, 950, 984, 1006, 1051, 1064, 1075, 1082, 1116, 1125, 1132, 1178, 1208, 1243, 1256, 1292, 1305, 1315, 1334, 1347, 1370, 1373, 1384, 1401, 1412, 1422, 1435, 1488, 1494, 1499, 1507, 1514, 1625, 1762, 2980, 3005, 3008, 3009, 3012, 3036, 3038, 3064, 3081, 3083, 3089, 3094, 3610, 3755, 3841
Zero-point energy: 604.8 kJ/mol
Entropy at 298.15 K (vibrations below 60 cm^-1 counted as 60): 446.3 J/(mol K)
Rotational constants (GHz): 2.878, 0.508, 0.482

**N[C@@H]1CC[C@H](C=O)CC1, C7H13NO**

Harmonic vibrations (cm^-1): 78, 115, 184, 221, 240, 299, 337, 357, 428, 448, 476, 577, 705, 772, 795, 822, 876, 933, 940, 949, 977, 997, 1063, 1064, 1100, 1119, 1136, 1180, 1188, 1221, 1278, 1297, 1320, 1338, 1361, 1373, 1383, 1389, 1399, 1421, 1433, 1482, 1491, 1496, 1506, 1659, 1778, 2898, 3000, 3004, 3014, 3032, 3033, 3037, 3075, 3079, 3092, 3097, 3481, 3567
Zero-point energy: 516.9 kJ/mol
Entropy at 298.15 K (vibrations below 60 cm^-1 counted as 60): 383.2 J/(mol K)
Rotational constants (GHz): 2.588, 1.203, 1.098

**N[C@@H]1CC[C@@H](Cc2ccccc2)CC1, C13H19N**

Harmonic vibrations (cm^-1): 33, 48, 56, 112, 196, 227, 245, 251, 261, 339, 348, 395, 411, 416, 456, 481, 508, 596, 605, 629, 711, 757, 794, 801, 829, 842, 859, 873, 912, 928, 937, 969, 981, 987, 1004, 1019, 1039, 1050, 1065, 1078, 1090, 1096, 1128, 1135, 1145, 1172, 1198, 1203, 1220, 1235, 1278, 1282, 1285, 1307, 1330, 1344, 1348, 1349, 1356, 1371, 1391, 1403, 1417, 1428, 1484, 1486, 1490, 1493, 1497, 1507, 1533, 1632, 1654, 1655, 2937, 2994, 3004, 3011, 3022, 3023, 3024, 3061, 3067, 3070, 3073, 3080, 3166, 3170, 3184, 3194, 3206, 3492, 3578
Zero-point energy: 779.7 kJ/mol
Entropy at 298.15 K (vibrations below 60 cm^-1 counted as 60): 467.7 J/(mol K)
Rotational constants (GHz): 1.743, 0.306, 0.293